Computed proton affinities (isolated molecules, 298.15 K, from a machine-learned potential, ±0.5 kcal/mol)

**O=C(O)C1CC([N+](=O)[O-])CCC1=O**

| ion formed | atom | proton affinity (kcal/mol) |
| --- | --- | --- |
| O=C(O)C1CC([N+](=O)[O-])CCC1=[OH+] | O | 203.1 |
| O=C1CCC([N+](=O)[O-])CC1C(O)=[OH+] | O | 201.2 |

**CCc1cnc(Cl)cn1**

| ion formed | atom | proton affinity (kcal/mol) |
| --- | --- | --- |
| CCc1cnc(Cl)c[nH+]1 | N | 210.4 |
| CCc1c[nH+]c(Cl)cn1 | N | 208.4 |

**CC(C(=O)c1c[nH]c(C(F)(F)F)n1)C1CCCC1SC(F)(F)F**

| ion formed | atom | proton affinity (kcal/mol) |
| --- | --- | --- |
| CC(C(=O)c1c[nH]c(C(F)(F)F)[nH+]1)C1CCCC1SC(F)(F)F | N | 216.3 |
| CC(C(=[OH+])c1c[nH]c(C(F)(F)F)n1)C1CCCC1SC(F)(F)F | O | 212.2 |

**C=CC(=O)OCS(C)=O**

| ion formed | atom | proton affinity (kcal/mol) |
| --- | --- | --- |
| C=CC(=O)OCS(C)=[OH+] | O | 217.7 |

**CC(=O)NC(O)C(O)Cc1ccco1**

| ion formed | atom | proton affinity (kcal/mol) |
| --- | --- | --- |
| CC(=[OH+])NC(O)C(O)Cc1ccco1 | O | 217.6 |

**CC(=O)NN1CCCO1**

| ion formed | atom | proton affinity (kcal/mol) |
| --- | --- | --- |
| CC(=[OH+])NN1CCCO1 | O | 216.2 |
| CC(=O)N[NH+]1CCCO1 | N | 215.2 |